Computed proton affinities of CN(C)CC(C)(C)O (isolated molecules, 298.15 K, from a machine-learned potential, ±1.9 kJ/mol):

ion formed	atom	proton affinity (kJ/mol)
C[NH+](C)CC(C)(C)O	N	976.1